## Reaction thermochemistry (computed, gas phase, 298.15 K, ±0.02 eV)

{"reaction": "O=C(Br)CCCO + Cl ⇌ O=C(Cl)CCCO + Br", "type": "exchange of bromine for chlorine", "reaction_enthalpy_ev": 0.043, "gibbs_energy_of_reaction_ev": 0.041, "log10_k": -0.7}
{"reaction": "O=C(Br)CCCO ⇌ C=CCC(=O)Br + O", "type": "loss of water", "reaction_enthalpy_ev": 0.448, "gibbs_energy_of_reaction_ev": -0.044, "log10_k": 0.7}